# Enthalpies of isomers (computed, isolated molecules, 298.15 K)

## C12H17NO (±1 kJ/mol)

isomer: relative enthalpy (kJ/mol)
- CC(C)(C)[C@H]1C[N@@]1Oc1ccccc1: 2
- CC(C)(C)[C@H]1C[N@]1Oc1ccccc1: 0

## C8H19NSi (±1.9 kJ/mol)

- CN(/C=C/C(C)(C)C)C[SiH3]: 181
- CN(/C=C/[SiH3])CC(C)(C)C: 145
- CN(C)[C@H]1C[C@@H]1[Si](C)(C)C: 88
- CC(C)[C@H]1N[C@@H]1[Si](C)(C)C: 58
- C[Si](C)(C)[C@H]1CC[C@@H]1CN: 51
- C/C(=C\[Si](C)(C)C)N(C)C: 44
- C=C(C)[C@H](N)C[Si](C)(C)C: 13
- CC(C)CC(=N)[Si](C)(C)C: 0

## C7H12OS (±0.8 kJ/mol)

- C=C(C)CO/C=C\SC: 2
- C=C(C)CO/C=C/SC: 0

## C11H11NO (±1 kJ/mol)

- C=CCC(=O)/N=C\c1ccccc1: 12
- C=CCC(=O)/N=C/c1ccccc1: 0

## C10H13NO2 (±2 kJ/mol)

- O=CN(CO)CCc1ccccc1: 64
- CCCOC(=O)c1cccc(N)c1: 24
- CC(=O)O[C@H](C)c1ccc(N)cc1: 17
- Cc1ccc([C@H](N)CC(=O)O)cc1: 0

## C5H7F3O2 (±0.8 kJ/mol)

- COO/C=C\CC(F)(F)F: 2
- COO/C=C/CC(F)(F)F: 0

## C7H12N2O2 (±0.9 kJ/mol)

- CC(=O)O/C=C\C=N/N(C)C: 18
- CC(=O)O/C=C/C=N\N(C)C: 17
- CC(=O)O/C=C/C=N/N(C)C: 1
- CC(=O)O/C=C\C=N\N(C)C: 0

## C10H12O2S (±1 kJ/mol)

- c1cc2c(s1)C[C@H]1CCO[C@@H]1CO2: 1
- c1cc2c(s1)C[C@H]1CCO[C@H]1CO2: 0